## Calculated conformers (gas phase, atoms numbered as in the SMILES, hydrogens last, ±0.004 eV)

### N/C=N\CCN

conformer	shape	energy above the lowest (eV)
1	H7-N1-C2-N3 163°; C2-N3-C4-C5 -178°; N3-C4-C5-N6 63°; C4-C5-N6-H14 -58°	0.000
2	H7-N1-C2-N3 -164°; C2-N3-C4-C5 -179°; N3-C4-C5-N6 59°; C4-C5-N6-H14 63°	0.015
3	H7-N1-C2-N3 32°; C2-N3-C4-C5 -80°; N3-C4-C5-N6 90°; C4-C5-N6-H14 -164°; hydrogen bond N1-H···N6 2.01 Å	0.026
4	H7-N1-C2-N3 -20°; C2-N3-C4-C5 179°; N3-C4-C5-N6 179°; C4-C5-N6-H14 -69°	0.066
5	H7-N1-C2-N3 19°; C2-N3-C4-C5 180°; N3-C4-C5-N6 179°; C4-C5-N6-H14 59°	0.077

15
N/C=N\CCN conformer 1, 0.000 eV
N 2.404 -0.938 -0.082
C 1.249 -1.340 0.550
N 0.081 -0.860 0.394
C -0.047 0.266 -0.518
C -1.489 0.726 -0.545
N -1.859 1.193 0.786
H 3.273 -1.230 0.324
H 2.418 -0.027 -0.506
H 1.380 -2.189 1.212
H 0.577 1.107 -0.187
H 0.271 -0.018 -1.528
H -2.106 -0.105 -0.906
H -1.593 1.553 -1.249
H -1.717 0.430 1.437
H -2.841 1.431 0.819

15
N/C=N\CCN conformer 2, 0.015 eV
N 0.645 -1.828 1.608
C 0.896 -1.629 0.270
N 0.598 -0.606 -0.425
C -0.040 0.497 0.273
C -0.345 1.614 -0.714
N -1.206 1.218 -1.819
H 1.148 -2.563 2.068
H 0.444 -1.026 2.178
H 1.362 -2.477 -0.222
H -0.976 0.162 0.741
H 0.607 0.882 1.074
H 0.597 1.973 -1.132
H -0.808 2.451 -0.190
H -2.113 0.942 -1.464
H -0.806 0.390 -2.246

15
N/C=N\CCN conformer 3, 0.026 eV
N -0.708 0.815 -1.607
C 0.657 0.944 -1.497
N 1.457 0.252 -0.785
C 0.914 -0.848 0.002
C 0.253 -0.432 1.316
N -1.182 -0.157 1.137
H -1.182 0.497 -0.768
H -1.171 1.560 -2.096
H 1.092 1.708 -2.135
H 1.751 -1.504 0.236
H 0.193 -1.435 -0.583
H 0.426 -1.211 2.064
H 0.735 0.477 1.673
H -1.542 0.363 1.926
H -1.693 -1.030 1.117

15
N/C=N\CCN conformer 4, 0.066 eV
N 0.865 -2.233 -1.062
C -0.268 -2.117 -0.287
N -0.717 -1.062 0.265
C 0.017 0.164 0.011
C -0.660 1.329 0.704
N 0.096 2.555 0.456
H 1.241 -1.397 -1.472
H 0.944 -3.054 -1.633
H -0.783 -3.056 -0.113
H 1.050 0.076 0.377
H 0.077 0.389 -1.061
H -0.780 1.080 1.763
H -1.659 1.448 0.286
H 0.981 2.523 0.945
H -0.402 3.356 0.819

### N/C=N\CCO

conformer	shape	energy above the lowest (eV)
1	H7-N1-C2-N3 164°; C2-N3-C4-C5 180°; N3-C4-C5-O6 56°; C4-C5-O6-H14 -49°; hydrogen bond O6-H···N3 2.25 Å	0.000
2	H7-N1-C2-N3 169°; C2-N3-C4-C5 -94°; N3-C4-C5-O6 63°; C4-C5-O6-H14 -73°	0.051
3	H7-N1-C2-N3 -164°; C2-N3-C4-C5 -179°; N3-C4-C5-O6 -180°; C4-C5-O6-H14 -179°	0.119
4	H7-N1-C2-N3 -19°; C2-N3-C4-C5 178°; N3-C4-C5-O6 -179°; C4-C5-O6-H14 -71°	0.131

14
N/C=N\CCO conformer 1, 0.000 eV
N 0.547 -0.934 2.092
C 1.242 -0.748 0.921
N 0.840 -0.139 -0.122
C -0.518 0.382 -0.103
C -0.771 1.067 -1.431
O -0.531 0.178 -2.501
H 0.892 -1.631 2.725
H -0.451 -0.827 2.074
H 2.253 -1.140 0.939
H -1.243 -0.432 0.020
H -0.660 1.094 0.719
H -1.808 1.390 -1.509
H -0.126 1.948 -1.507
H 0.333 -0.209 -2.317

14
N/C=N\CCO conformer 2, 0.051 eV
N -0.571 -1.775 0.526
C 0.328 -1.004 1.233
N 0.466 0.264 1.217
C -0.422 1.031 0.358
C 0.206 1.282 -0.999
O 0.440 0.070 -1.709
H -0.407 -2.764 0.549
H -0.855 -1.426 -0.374
H 0.952 -1.570 1.919
H -1.397 0.549 0.224
H -0.596 1.995 0.837
H 1.139 1.836 -0.877
H -0.469 1.872 -1.617
H 1.187 -0.359 -1.288

14
N/C=N\CCO conformer 3, 0.119 eV
N -2.077 -1.207 0.487
C -0.940 -1.696 -0.111
N 0.123 -1.053 -0.387
C 0.154 0.341 0.014
C 1.472 0.947 -0.410
O 1.469 2.305 0.008
H -2.726 -1.875 0.858
H -2.013 -0.344 0.998
H -1.008 -2.739 -0.404
H -0.663 0.909 -0.446
H 0.056 0.450 1.101
H 1.572 0.864 -1.494
H 2.288 0.389 0.053
H 2.293 2.708 -0.266

14
N/C=N\CCO conformer 4, 0.131 eV
N 1.114 0.312 -2.099
C 1.542 0.735 -0.861
N 0.943 0.587 0.252
C -0.305 -0.152 0.225
C -0.847 -0.271 1.636
O -2.058 -1.009 1.681
H 0.408 -0.401 -2.137
H 1.798 0.272 -2.831
H 2.472 1.292 -0.881
H -1.045 0.357 -0.408
H -0.172 -1.163 -0.181
H -0.968 0.727 2.064
H -0.133 -0.811 2.252
H -2.749 -0.475 1.288

### N/C=N\CCl

conformer	shape	energy above the lowest (eV)
1	H6-N1-C2-N3 24°; C2-N3-C4-Cl5 -65°	0.000
2	H6-N1-C2-N3 -166°; C2-N3-C4-Cl5 179°	0.168

10
N/C=N\CCl conformer 1, 0.000 eV
N -1.422 -0.172 -0.065
C -0.381 -1.051 -0.100
N 0.866 -0.800 0.040
C 1.244 0.541 0.329
Cl 0.871 1.737 -1.005
H -1.236 0.796 -0.272
H -2.320 -0.513 -0.354
H -0.674 -2.088 -0.227
H 0.735 0.938 1.208
H 2.317 0.610 0.446

10
N/C=N\CCl conformer 2, 0.168 eV
N 0.242 1.426 -0.410
C -0.832 0.753 0.118
N -0.924 -0.493 0.368
C 0.244 -1.275 0.100
Cl -0.030 -2.982 0.532
H 0.242 2.426 -0.342
H 1.149 0.996 -0.392
H -1.702 1.376 0.292
H 0.507 -1.269 -0.959
H 1.106 -0.958 0.691

### N/C=N\CF

conformer	shape	energy above the lowest (eV)
1	H6-N1-C2-N3 -19°; C2-N3-C4-F5 36°	0.000
2	H6-N1-C2-N3 -164°; C2-N3-C4-F5 176°	0.109

10
N/C=N\CF conformer 1, 0.000 eV
N 1.181 0.743 0.510
C 0.373 -0.247 0.995
N -0.657 -0.780 0.464
C -1.143 -0.347 -0.794
F -0.141 0.027 -1.717
H 1.157 0.929 -0.477
H 2.057 0.886 0.975
H 0.646 -0.583 1.990
H -1.786 0.527 -0.674
H -1.686 -1.156 -1.273

10
N/C=N\CF conformer 2, 0.109 eV
N 0.514 -1.118 0.806
C 0.714 0.244 0.806
N 0.242 1.093 -0.015
C -0.627 0.604 -1.028
F -1.102 1.663 -1.765
H 0.747 -1.614 1.646
H -0.268 -1.494 0.301
H 1.388 0.591 1.580
H -1.504 0.094 -0.612
H -0.104 -0.063 -1.720

### N/C=N/CN

conformer	shape	energy above the lowest (eV)
1	H6-N1-C2-N3 -155°; C2-N3-C4-N5 -123°; N3-C4-N5-H11 58°	0.000
2	H6-N1-C2-N3 -16°; C2-N3-C4-N5 -114°; N3-C4-N5-H11 -53°	0.092

12
N/C=N/CN conformer 1, 0.000 eV
N 1.301 -1.877 -0.736
C 0.471 -0.784 -0.697
N -0.148 -0.431 0.354
C -1.058 0.696 0.216
N -0.768 1.788 1.120
H 2.027 -1.870 -1.429
H 1.570 -2.237 0.165
H 0.350 -0.280 -1.660
H -2.067 0.345 0.433
H -1.053 1.089 -0.807
H 0.179 2.111 0.967
H -0.802 1.450 2.073

12
N/C=N/CN conformer 2, 0.092 eV
N -0.438 -0.111 2.414
C 0.107 -0.268 1.165
N -0.570 -0.113 0.103
C 0.114 -0.378 -1.139
N 0.233 0.878 -1.874
H -1.320 0.371 2.434
H 0.196 0.127 3.155
H 1.153 -0.585 1.167
H -0.465 -1.135 -1.677
H 1.125 -0.774 -0.982
H -0.688 1.292 -1.948
H 0.553 0.697 -2.818

### N/C=N/CS

conformer	shape	energy above the lowest (eV)
1	H6-N1-C2-N3 -157°; C2-N3-C4-S5 -107°; N3-C4-S5-H11 -59°	0.000
2	H6-N1-C2-N3 14°; C2-N3-C4-S5 -105°; N3-C4-S5-H11 -58°	0.003
3	H6-N1-C2-N3 -15°; C2-N3-C4-S5 -108°; N3-C4-S5-H11 -176°	0.059

11
N/C=N/CS conformer 1, 0.000 eV
N 1.254 -1.019 -1.546
C 0.765 -0.523 -0.369
N -0.060 0.443 -0.328
C -0.438 0.896 0.985
S -2.136 0.413 1.425
H 1.595 -1.963 -1.538
H 0.749 -0.745 -2.371
H 1.177 -0.997 0.526
H -0.366 1.979 1.030
H 0.179 0.473 1.786
H -2.720 1.044 0.401

11
N/C=N/CS conformer 2, 0.003 eV
N 1.122 1.895 -0.180
C 0.298 0.833 -0.424
N 0.422 -0.278 0.182
C -0.585 -1.268 -0.096
S -1.767 -1.462 1.273
H 1.956 1.687 0.343
H 1.219 2.583 -0.904
H -0.499 1.035 -1.145
H -1.211 -1.021 -0.962
H -0.108 -2.227 -0.277
H -0.847 -1.777 2.191

11
N/C=N/CS conformer 3, 0.059 eV
N 0.878 2.134 -0.328
C 0.634 0.794 -0.222
N -0.275 0.328 0.535
C -0.371 -1.108 0.583
S -1.889 -1.577 -0.321
H 0.157 2.738 0.030
H 1.346 2.453 -1.156
H 1.313 0.164 -0.802
H 0.487 -1.610 0.126
H -0.472 -1.429 1.616
H -1.808 -2.887 -0.060